Heats of reaction (calculated, isolated molecules, 298.15 K, ±0.6 kcal/mol)

reaction: ΔH (kcal/mol)
- CN=C(CN)CC(C)=O + [H][H] → CN=C(CN)CC(C)O: -16.1
- CN=C(CN)CC(C)=O + CO → CN=C(CN)CC(C)(O)OC: -6.3
- CN=C(CN)CC(C)=O + CN → CN=C(C)CC(CN)=NC + O: -0.1
- CN=C(CN)CC(C)=O + C#N → CN=C(CN)CC(C)(O)C#N: -14.5
- CN=C(CN)CC(C)=O + [H][H] → CNC(CN)CC(C)=O: -19.8
- CN=C(CN)CC(C)=O + O → CN=C(CN)CC(C)(O)O: -6.8
- CN=C(CN)CC(C)=O + C → CCN + CN=CCC(C)=O: 6.1
- CN=C(CN)CC(C)=O + NO → CN=C(CN)CC(C)=NO + O: -10.0
- CN=C(CN)CC(F)F + C → CCN + CN=CCC(F)F: 4.7
- CN=C(CN)CC(F)F + ClCl → CN=C(CN)CC(F)(F)Cl + Cl: -28.7
- CN=C(CN)CC(F)F + [H][H] → CNC(CN)CC(F)F: -20.6
- CN=C(CN)CC(F)F + ClCl → NCC(CC(F)F)=NCCl + Cl: -28.4
- CN=C(CN)CC(F)F + C → CCC(CN)=NC + FCF: 8.3
- CN=C(CNC(C)=O)B(O)O + [H][H] → CNC(CNC(C)=O)B(O)O: -18.7
- CN=C(CNC(C)=O)B(O)O + ClCl → CN=C(CNC(=O)CCl)B(O)O + Cl: -26.1
- CN=C(CNC(C)=O)B(O)O + C → CC + CN=C(CNC=O)B(O)O: 9.9
- CN=C(CNC(C)=O)B(O)O + O → CC(=O)O + CN=C(CN)B(O)O: 6.9
- CN=C(CNC(C)=O)B(O)O + ClCl → CC(=O)NCC(=NCCl)B(O)O + Cl: -28.5